# Effects of one substituent, calculated (gas phase, 298.15 K, machine-learned potential, ±0.6 kcal/mol)

## Bond dissociation enthalpy

substituent,molecule,product,bond dissociation enthalpy (kcal/mol)
fluoromethyl,CC(=O)CC(N)C(=O)NCCF,CC(=O)CC(N)C(=O)[N]CCF + [H],110.2
H,CNC(=O)C(N)CC(C)=O,C[N]C(=O)C(N)CC(C)=O + [H],110.3
aminomethyl,CC(=O)CC(N)C(=O)NCCN,CC(=O)CC(N)C(=O)[N]CCN + [H],110.9
carbamoyl,CC(=O)CC(N)C(=O)NCC(N)=O,CC(=O)CC(N)C(=O)[N]CC(N)=O + [H],111.3
chloromethyl,CC(=O)CC(N)C(=O)NCCCl,CC(=O)CC(N)C(=O)[N]CCCl + [H],111.4
ethyl,CCCNC(=O)C(N)CC(C)=O,CCC[N]C(=O)C(N)CC(C)=O + [H],111.5
carboxy,CC(=O)CC(N)C(=O)NCC(=O)O,CC(=O)CC(N)C(=O)[N]CC(=O)O + [H],111.7
methoxymethyl,COCCNC(=O)C(N)CC(C)=O,COCC[N]C(=O)C(N)CC(C)=O + [H],112.8

substituent,molecule,product,bond dissociation enthalpy (kcal/mol)
vinyl,C=CCC(OC)(OC)N(C)C,C=C[CH]C(OC)(OC)N(C)C + [H],84.6
trimethylsilyl,COC(C[Si](C)(C)C)(OC)N(C)C,COC([CH][Si](C)(C)C)(OC)N(C)C + [H],94.3
cyclobutyl,COC(CC1CCC1)(OC)N(C)C,COC([CH]C1CCC1)(OC)N(C)C + [H],95.8
trifluoromethoxy,COC(COC(F)(F)F)(OC)N(C)C,COC([CH]OC(F)(F)F)(OC)N(C)C + [H],99.0
nitro,COC(C[N+](=O)[O-])(OC)N(C)C,COC([CH][N+](=O)[O-])(OC)N(C)C + [H],99.7
H,COC(C)(OC)N(C)C,[CH2]C(OC)(OC)N(C)C + [H],102.4

## Deprotonation enthalpy

substituent,molecule,product,deprotonation enthalpy (kcal/mol)
methylsulfonyl,CS(=O)(=O)NC(=O)Nc1ccco1,CS(=O)(=O)[N-]C(=O)Nc1ccco1,325.4
carboxymethyl,O=C(O)CNC(=O)Nc1ccco1,O=C(O)C[N-]C(=O)Nc1ccco1,333.4
2-furyl,O=C(Nc1ccco1)Nc1ccco1,O=C([N-]c1ccco1)Nc1ccco1,335.1
phenyl,O=C(Nc1ccccc1)Nc1ccco1,O=C([N-]c1ccccc1)Nc1ccco1,339.5
hydroxy,O=C(NO)Nc1ccco1,O=C([N-]O)Nc1ccco1,341.1
mercapto,O=C(NS)Nc1ccco1,O=C([N-]S)Nc1ccco1,342.2
propargyl,C#CCNC(=O)Nc1ccco1,C#CC[N-]C(=O)Nc1ccco1,346.1
H,NC(=O)Nc1ccco1,[NH-]C(=O)Nc1ccco1,352.2